**Isomers, calculated (isolated molecules, 298.15 K)**

C7H15BN2O4 (±0.2 kcal/mol)

| isomer | enthalpy above the lowest of these (kcal/mol) |
| --- | --- |
| CN[C@@H]1[C@H](C(=O)O)CCCN1B(O)O | 0.0 |
| CN[C@@H]1[C@@H](C(=O)O)CCCN1B(O)O | 1.3 |

C10H10O (±0.2 kcal/mol)

| isomer | enthalpy above the lowest of these (kcal/mol) |
| --- | --- |
| C#C[C@H]1C=C[C@@H]([C@@H]2CO2)C=C1 | 0.0 |
| C#C[C@H]1C=C[C@H]([C@@H]2CO2)C=C1 | 0.0 |

C6H8O5 (±0.2 kcal/mol)

| isomer | enthalpy above the lowest of these (kcal/mol) |
| --- | --- |
| O=C(O)/C=C/C(=O)OCCO | 0.0 |
| O=C(O)/C=C\C(=O)OCCO | 1.7 |

C10H17N3O2 (±0.7 kcal/mol)

| isomer | enthalpy above the lowest of these (kcal/mol) |
| --- | --- |
| C[C@@H](Nc1ccn(C(=O)O)n1)C(C)(C)C | 0.0 |
| CC(=O)N[C@@H](C(C)C)[C@H](C)c1nnco1 | 8.6 |
| CC(=O)n1c(CO)nnc1CC(C)(C)C | 14.4 |
| CC(C)CC(=O)n1cc(O[C@@H](C)N)cn1 | 20.4 |
| NC(=O)N1[C@@H](/C=N/O)C[C@@H]2CCCC[C@@H]21 | 20.6 |
| NC(=O)N1CNC[C@@H]2CC[C@@H]3O[C@@H]3C[C@@H]21 | 21.5 |
| C[C@@H]1[C@@H]([C@@H](O)C#N)NC[C@@H]2CN[C@H](O)[C@H]21 | 22.5 |
| O=C(NC1CC1)N[C@@H]1CO[C@@H]2CNC[C@H]12 | 27.7 |
| CN[C@@]12CCCC[C@@H]1O[C@@H](OCC#N)N2 | 29.5 |
| CCO[C@@H](C(=O)n1nccn1)C(C)(C)C | 37.1 |
| O=C(CN1CCCOC1)[C@@]12CCN[C@@H]1N2 | 54.6 |
| CC(=O)C/C(=N\O)[C@@]12CC[C@@H]1NCNC2 | 66.4 |

C15H20O2 (±0.7 kcal/mol)

| isomer | enthalpy above the lowest of these (kcal/mol) |
| --- | --- |
| Cc1ccc([C@H]2CC[C@H](CC(=O)O)CC2)cc1 | 0.0 |
| CC(=O)OC/C=C/c1cccc(C(C)(C)C)c1 | 25.0 |
| C=C[C@@H](OC(=O)CC(C)(C)C)c1ccccc1 | 27.8 |
| Cc1ccc(C(=O)/C=C\[C@@H](O)C(C)(C)C)cc1 | 32.9 |
| c1ccc(C[C@@H]2C[C@@H]3CCOC[C@H]3CO2)cc1 | 34.2 |
| CO[C@@H]1CC[C@@H](C[C@H]2Cc3ccccc32)OC1 | 65.2 |
| C=C[C@@H](Cc1ccccc1)OC/C=C/CCO | 65.4 |
| C=C[C@@H](CO)C[C@H](C=C)c1ccc(OC)cc1 | 67.1 |

C5H9ClO2S (±0.4 kcal/mol)

| isomer | enthalpy above the lowest of these (kcal/mol) |
| --- | --- |
| CC(=O)O[C@@H](CS)CCl | 0.0 |
| COC(=O)[C@@H](Cl)CCS | 6.5 |
| OCCCOC(=S)CCl | 24.7 |
| CS(=O)(=O)[C@@H]1CC[C@H]1Cl | 28.9 |
| C=C[C@@H](Cl)CS(C)(=O)=O | 29.1 |
| C[S@@](=O)CC[C@@H](Cl)C=O | 32.2 |